C60 fullerenes with a closed shell (from a machine-learned potential, ±4 kcal/mol), calculated:

cage          pairs of pentagons that share an edge  roundness (shortest over longest axis)  energy above the lowest C60 cage with a closed shell (kcal/mol)
C60 no. 431   8                                      0.65                                    179.1
C60 no. 1756  5                                      0.89                                    99.0
C60 no. 1809  2                                      0.92                                    38.0
C60 no. 124   9                                      0.66                                    199.3
C60 no. 684   9                                      0.73                                    188.3
C60 no. 993   6                                      0.72                                    132.6
C60 no. 395   10                                     0.60                                    223.3
C60 no. 77    12                                     0.60                                    252.7